Acidities, computed (gas phase, 298.15 K, ±0.5 kcal/mol)

CNS(C)(=O)=O:

ion formed: atom; deprotonation enthalpy (kcal/mol)
C[N-]S(C)(=O)=O: N; 348.3
[CH2-]S(=O)(=O)NC: C; 368.1

COCNS(=O)(=O)CN:

COC[N-]S(=O)(=O)CN: N; 339.2
COCNS(=O)(=O)[CH-]N: C; 369.6

COCS(=O)(=O)NCN:

COCS(=O)(=O)[N-]CN: N; 342.1
CO[CH-]S(=O)(=O)NCN: C; 368.8

COCS(=O)(=O)NCO:

COCS(=O)(=O)[N-]CO: N; 340.2
CO[CH-]S(=O)(=O)NCO: C; 363.2